Proton affinities (computed, gas phase, 298.15 K, ±2 kJ/mol)

**CC(=O)CCC(O)C(O)C1CCC1**

ion formed,atom,proton affinity (kJ/mol)
CC(=O)CCC([OH2+])C(O)C1CCC1,O,918
CC(=[OH+])CCC(O)C(O)C1CCC1,O,906

**CC(=O)NC(O)C(O)CC#N**

ion formed,atom,proton affinity (kJ/mol)
CC(=[OH+])NC(O)C(O)CC#N,O,875
CC(=O)NC(O)C(O)CC#[NH+],N,812